Effects of one substituent (computed, isolated molecules, 298.15 K, ±3 kJ/mol):

**Bond dissociation enthalpy**

substituent: molecule; product; bond dissociation enthalpy (kJ/mol)
benzyl: COC(=O)CCCCCCc1ccccc1; [CH2]CCC(=O)OC + [CH2]CCc1ccccc1; 374
acetoxy: COC(=O)CCCCCOC(C)=O; [CH2]CCC(=O)OC + [CH2]COC(C)=O; 379
hydroxy: COC(=O)CCCCCO; [CH2]CCC(=O)OC + [CH2]CO; 383
ethynyl: C#CCCCCCC(=O)OC; C#CC[CH2] + [CH2]CCC(=O)OC; 379
carboxy: COC(=O)CCCCCC(=O)O; [CH2]CCC(=O)OC + [CH2]CC(=O)O; 375

**Deprotonation enthalpy**

substituent: molecule; product; deprotonation enthalpy (kJ/mol)
nitro: COc1cccc(OC[N+](=O)[O-])c1; COc1cccc(O[CH-][N+](=O)[O-])c1; 1466
methoxycarbonyl: COC(=O)COc1cccc(OC)c1; COC(=O)[CH-]Oc1cccc(OC)c1; 1518
carbamoyl: COc1cccc(OCC(N)=O)c1; COc1cccc(O[CH-]C(N)=O)c1; 1535
methylsulfonyl: COc1cccc(OCS(C)(=O)=O)c1; COc1cccc(O[CH-]S(C)(=O)=O)c1; 1499
formyl: COc1cccc(OCC=O)c1; COc1cccc(O[CH-]C=O)c1; 1473

**Loss of hydrogen from the alcohol**

substituent: molecule; product; reaction enthalpy (kJ/mol)
cyclopropyl: CS(=O)(=O)C(O)C(=O)OCC1CC1; CS(=O)(=O)C(=O)C(=O)OCC1CC1 + [H][H]; 129
methylsulfonyl: CS(=O)(=O)COC(=O)C(O)S(C)(=O)=O; CS(=O)(=O)COC(=O)C(=O)S(C)(=O)=O + [H][H]; 134
methyl: CCOC(=O)C(O)S(C)(=O)=O; CCOC(=O)C(=O)S(C)(=O)=O + [H][H]; 127
acetoxy: CC(=O)OCOC(=O)C(O)S(C)(=O)=O; CC(=O)OCOC(=O)C(=O)S(C)(=O)=O + [H][H]; 124
aminomethyl: CS(=O)(=O)C(O)C(=O)OCCN; CS(=O)(=O)C(=O)C(=O)OCCN + [H][H]; 130